Effects of one substituent (calculated, gas phase, 298.15 K, ±2 kJ/mol)

Bond dissociation enthalpy:

substituent	molecule	product	bond dissociation enthalpy (kJ/mol)
methylthio	CSCC(O)(C#N)OC(C)=O	CSC[C](O)OC(C)=O + [C]#N	460.6
trimethylsilyl	CC(=O)OC(O)(C#N)C[Si](C)(C)C	CC(=O)O[C](O)C[Si](C)(C)C + [C]#N	461.1
4-pyridyl	CC(=O)OC(O)(C#N)Cc1ccncc1	CC(=O)O[C](O)Cc1ccncc1 + [C]#N	462.5
H	CC(=O)OC(C)(O)C#N	C[C](O)OC(C)=O + [C]#N	463.8
propargyl	C#CCCC(O)(C#N)OC(C)=O	C#CCC[C](O)OC(C)=O + [C]#N	464.1
4-chlorophenyl	CC(=O)OC(O)(C#N)Cc1ccc(Cl)cc1	CC(=O)O[C](O)Cc1ccc(Cl)cc1 + [C]#N	464.4
cyclobutyl	CC(=O)OC(O)(C#N)CC1CCC1	CC(=O)O[C](O)CC1CCC1 + [C]#N	466.2

substituent	molecule	product	bond dissociation enthalpy (kJ/mol)
tert-butyl	CCc1ccc(C(C)(C)C)o1	CCc1c[c]c(C(C)(C)C)o1 + [H]	499.4
methyl	CCc1ccc(C)o1	CCc1c[c]c(C)o1 + [H]	500.2
aminomethyl	CCc1ccc(CN)o1	CCc1c[c]c(CN)o1 + [H]	500.3
H	CCc1ccco1	CCc1c[c]co1 + [H]	500.8
hydroxymethyl	CCc1ccc(CO)o1	CCc1c[c]c(CO)o1 + [H]	501.2
benzyl	CCc1ccc(Cc2ccccc2)o1	CCc1c[c]c(Cc2ccccc2)o1 + [H]	501.3
mercapto	CCc1ccc(S)o1	CCc1c[c]c(S)o1 + [H]	502.5
dimethylamino	CCc1ccc(N(C)C)o1	CCc1c[c]c(N(C)C)o1 + [H]	502.5
acetyl	CCc1ccc(C(C)=O)o1	CCc1c[c]c(C(C)=O)o1 + [H]	504.0
acetamido	CCc1ccc(NC(C)=O)o1	CCc1c[c]c(NC(C)=O)o1 + [H]	505.1
cyano	CCc1ccc(C#N)o1	CCc1c[c]c(C#N)o1 + [H]	505.3
trifluoromethyl	CCc1ccc(C(F)(F)F)o1	CCc1c[c]c(C(F)(F)F)o1 + [H]	505.7
bromo	CCc1ccc(Br)o1	CCc1c[c]c(Br)o1 + [H]	505.9
acetoxy	CCc1ccc(OC(C)=O)o1	CCc1c[c]c(OC(C)=O)o1 + [H]	506.1
chloro	CCc1ccc(Cl)o1	CCc1c[c]c(Cl)o1 + [H]	506.3
carbamoyl	CCc1ccc(C(N)=O)o1	CCc1c[c]c(C(N)=O)o1 + [H]	506.7
hydroxy	CCc1ccc(O)o1	CCc1c[c]c(O)o1 + [H]	508.0
methylsulfonyl	CCc1ccc(S(C)(=O)=O)o1	CCc1c[c]c(S(C)(=O)=O)o1 + [H]	508.0
fluoro	CCc1ccc(F)o1	CCc1c[c]c(F)o1 + [H]	509.4
nitro	CCc1ccc([N+](=O)[O-])o1	CCc1c[c]c([N+](=O)[O-])o1 + [H]	509.6

Oxime formation with NO:

substituent	molecule	product	reaction enthalpy (kJ/mol)
nitro	CC(=O)CC(O)[N+](=O)[O-]	CC(CC(O)[N+](=O)[O-])=NO + O	-45.9
4-(trifluoromethyl)phenyl	CC(=O)CC(O)c1ccc(C(F)(F)F)cc1	CC(CC(O)c1ccc(C(F)(F)F)cc1)=NO + O	-43.9
ethynyl	C#CC(O)CC(C)=O	C#CC(O)CC(C)=NO + O	-43.9
aminomethyl	CC(=O)CC(O)CN	CC(CC(O)CN)=NO + O	-43.7
cyanomethyl	CC(=O)CC(O)CC#N	CC(CC(O)CC#N)=NO + O	-43.4
vinyl	C=CC(O)CC(C)=O	C=CC(O)CC(C)=NO + O	-43.1
4-aminophenyl	CC(=O)CC(O)c1ccc(N)cc1	CC(CC(O)c1ccc(N)cc1)=NO + O	-43.0
difluoromethyl	CC(=O)CC(O)C(F)F	CC(CC(O)C(F)F)=NO + O	-43.0
isopropyl	CC(=O)CC(O)C(C)C	CC(CC(O)C(C)C)=NO + O	-42.2
methylthio	CSC(O)CC(C)=O	CSC(O)CC(C)=NO + O	-41.0
chloro	CC(=O)CC(O)Cl	CC(CC(O)Cl)=NO + O	-40.9
cyclopropyl	CC(=O)CC(O)C1CC1	CC(CC(O)C1CC1)=NO + O	-40.8
isopropenyl	C=C(C)C(O)CC(C)=O	C=C(C)C(O)CC(C)=NO + O	-40.2
tert-butyl	CC(=O)CC(O)C(C)(C)C	CC(CC(O)C(C)(C)C)=NO + O	-39.0
dimethylphosphino	CC(=O)CC(O)P(C)C	CC(CC(O)P(C)C)=NO + O	-38.9
silyl	CC(=O)CC(O)[SiH3]	CC(CC(O)[SiH3])=NO + O	-38.4
propargyl	C#CCC(O)CC(C)=O	C#CCC(O)CC(C)=NO + O	-38.2
cyclobutyl	CC(=O)CC(O)C1CCC1	CC(CC(O)C1CCC1)=NO + O	-37.9
ethyl	CCC(O)CC(C)=O	CCC(O)CC(C)=NO + O	-37.4
dihydroxyboryl	CC(=O)CC(O)B(O)O	CC(CC(O)B(O)O)=NO + O	-23.5